Isomers of C6H4N2O3 (calculated, gas phase, 298.15 K, ±2 kJ/mol):

isomer: enthalpy above the lowest of these (kJ/mol)
O=Cc1ncccc1[N+](=O)[O-]: 331.0
O=Cc1cccnc1[N+](=O)[O-]: 319.4
CC(=O)Oc1coc(C#N)n1: 81.7
CC(=O)Oc1nc(C#N)co1: 68.0
O=Cc1cnc(C(=O)O)nc1: 13.3
O=Cc1ncc(C(=O)O)cn1: 7.4
O=Cc1ccnc(C(=O)O)n1: 6.4
O=Cc1nccc(C(=O)O)n1: 0.0